Reaction energies, computed (gas phase, 298.15 K, ±2 to 6 kJ/mol):

{"reaction": "Cc1ccc(C(Nc2ncns2)C(F)F)cc1C(=O)OC(N)=O + ClCl (chlorine) -> NC(=O)OC(=O)c1cc(C(Nc2ncns2)C(F)F)ccc1CCl + Cl (hydrogen chloride)", "type": "chlorination of a saturated carbon", "delta_h_kj_per_mol": -107.8, "gibbs_energy_of_reaction_kj_per_mol": -103.8}
{"reaction": "Cc1ccc(C(Nc2ncns2)C(F)F)cc1C(=O)OC(N)=O + ClCl (chlorine) -> Cc1ccc(C(Cl)(Nc2ncns2)C(F)F)cc1C(=O)OC(N)=O + Cl (hydrogen chloride)", "type": "chlorination of a saturated carbon", "delta_h_kj_per_mol": -102.4, "gibbs_energy_of_reaction_kj_per_mol": -98.2}
{"reaction": "Cc1ccc(C(Nc2ncns2)C(F)F)cc1C(=O)OC(N)=O + O[N+](=O)[O-] (nitric acid) -> Cc1c(C(=O)OC(N)=O)cc(C(Nc2ncns2)C(F)F)cc1[N+](=O)[O-] + O (water)", "type": "nitration of the aromatic ring with nitric acid", "delta_h_kj_per_mol": -102.0, "gibbs_energy_of_reaction_kj_per_mol": -94.5}
{"reaction": "Cc1ccc(C(Nc2ncns2)C(F)F)cc1C(=O)OC(N)=O + O[N+](=O)[O-] (nitric acid) -> Cc1ccc(C(Nc2ncns2)C(F)F)c([N+](=O)[O-])c1C(=O)OC(N)=O + O (water)", "type": "nitration of the aromatic ring with nitric acid", "delta_h_kj_per_mol": -92.3, "gibbs_energy_of_reaction_kj_per_mol": -81.2}
{"reaction": "Cc1ccc(C(Nc2ncns2)C(F)F)cc1C(=O)OC(N)=O + ClCl (chlorine) -> Cc1c(Cl)cc(C(Nc2ncns2)C(F)F)cc1C(=O)OC(N)=O + Cl (hydrogen chloride)", "type": "chlorination of the aromatic ring", "delta_h_kj_per_mol": -113.1, "gibbs_energy_of_reaction_kj_per_mol": -109.5}
{"reaction": "Cc1ccc(C(Nc2ncns2)C(F)F)cc1C(=O)OC(N)=O + O (water) -> Cc1ccc(C(Nc2ncns2)C(F)F)cc1C(=O)O + NC(=O)O", "type": "hydrolysis of the C(=O)-O bond", "delta_h_kj_per_mol": -33.1, "gibbs_energy_of_reaction_kj_per_mol": -39.5}
{"reaction": "Cc1ccc(C(Nc2ncns2)C(F)F)cc1C(=O)OC(N)=O + ClCl (chlorine) -> Cc1cc(Cl)c(C(Nc2ncns2)C(F)F)cc1C(=O)OC(N)=O + Cl (hydrogen chloride)", "type": "chlorination of the aromatic ring", "delta_h_kj_per_mol": -120.1, "gibbs_energy_of_reaction_kj_per_mol": -115.6}
{"reaction": "Cc1ccc(C(Nc2ncns2)C(F)F)cc1C(=O)OC(N)=O + C (methane) -> Cc1ccc(C)c(C(=O)OC(N)=O)c1 + FC(F)CNc1ncns1", "type": "exchange of groups with methane", "delta_h_kj_per_mol": 10.5, "gibbs_energy_of_reaction_kj_per_mol": -6.9}
{"reaction": "Cc1ccc(C)c(Br)c1 + O[N+](=O)[O-] (nitric acid) -> Cc1cc([N+](=O)[O-])c(C)cc1Br + O (water)", "type": "nitration of the aromatic ring with nitric acid", "delta_h_kj_per_mol": -118.3, "gibbs_energy_of_reaction_kj_per_mol": -109.3}
{"reaction": "Cc1ccc(C)c(Br)c1 + ClCl (chlorine) -> Cc1ccc(CCl)c(Br)c1 + Cl (hydrogen chloride)", "type": "chlorination of a saturated carbon", "delta_h_kj_per_mol": -110.0, "gibbs_energy_of_reaction_kj_per_mol": -107.7}
{"reaction": "Cc1ccc(C)c(Br)c1 + ClCl (chlorine) -> Cc1cc(Cl)c(C)c(Br)c1 + Cl (hydrogen chloride)", "type": "chlorination of the aromatic ring", "delta_h_kj_per_mol": -118.8, "gibbs_energy_of_reaction_kj_per_mol": -118.6}
{"reaction": "Cc1ccc(C)c(Br)c1 + ClCl (chlorine) -> Cc1ccc(CCl)cc1Br + Cl (hydrogen chloride)", "type": "chlorination of a saturated carbon", "delta_h_kj_per_mol": -112.6, "gibbs_energy_of_reaction_kj_per_mol": -108.4}
{"reaction": "Cc1ccc(C)c(Br)c1 + ClCl (chlorine) -> Cc1cc(Br)c(C)cc1Cl + Cl (hydrogen chloride)", "type": "chlorination of the aromatic ring", "delta_h_kj_per_mol": -125.2, "gibbs_energy_of_reaction_kj_per_mol": -120.8}
{"reaction": "Cc1ccc(C)c(Br)c1 + Cl (hydrogen chloride) -> Cc1ccc(C)c(Cl)c1 + Br (hydrogen bromide)", "type": "exchange of bromine for chlorine", "delta_h_kj_per_mol": 4.4, "gibbs_energy_of_reaction_kj_per_mol": 4.2}
{"reaction": "Cc1ccc(C)c(Br)c1 + O[N+](=O)[O-] (nitric acid) -> Cc1cc(Br)c(C)c([N+](=O)[O-])c1 + O (water)", "type": "nitration of the aromatic ring with nitric acid", "delta_h_kj_per_mol": -110.3, "gibbs_energy_of_reaction_kj_per_mol": -105.2}
{"reaction": "Cc1ccc(C=CNCOc2nnsn2)c(C)c1 + C (methane) -> C=CNCOc1nnsn1 + Cc1ccc(C)c(C)c1", "type": "exchange of groups with methane", "delta_h_kj_per_mol": 31.5, "gibbs_energy_of_reaction_kj_per_mol": 14.3}
{"reaction": "Cc1ccc(C=CNCOc2nnsn2)c(C)c1 + O[N+](=O)[O-] (nitric acid) -> Cc1cc(C)c(C=CNCOc2nnsn2)c([N+](=O)[O-])c1 + O (water)", "type": "nitration of the aromatic ring with nitric acid", "delta_h_kj_per_mol": -107.6, "gibbs_energy_of_reaction_kj_per_mol": -103.9}
{"reaction": "Cc1ccc(C=CNCOc2nnsn2)c(C)c1 + Cl (hydrogen chloride) -> Cc1ccc(CC(Cl)NCOc2nnsn2)c(C)c1", "type": "addition of hydrogen chloride to the C=C bond", "delta_h_kj_per_mol": -49.4, "gibbs_energy_of_reaction_kj_per_mol": -5.9}
{"reaction": "Cc1ccc(C=CNCOc2nnsn2)c(C)c1 + BrBr (bromine) -> Cc1ccc(C(Br)C(Br)NCOc2nnsn2)c(C)c1", "type": "addition of bromine to the C=C bond", "delta_h_kj_per_mol": -86.3, "gibbs_energy_of_reaction_kj_per_mol": -38.8}
{"reaction": "Cc1ccc(C=CNCOc2nnsn2)c(C)c1 + O (water) -> Cc1ccc(C(O)CNCOc2nnsn2)c(C)c1", "type": "addition of water to the C=C bond", "delta_h_kj_per_mol": -2.3, "gibbs_energy_of_reaction_kj_per_mol": 41.4}
{"reaction": "Cc1ccc(C=CNCOc2nnsn2)c(C)c1 + ClCl (chlorine) -> Cc1ccc(C=CNCOc2nnsn2)c(CCl)c1 + Cl (hydrogen chloride)", "type": "chlorination of a saturated carbon", "delta_h_kj_per_mol": -111.0, "gibbs_energy_of_reaction_kj_per_mol": -109.5}
{"reaction": "Cc1ccc(C=CNCOc2nnsn2)c(C)c1 + ClCl (chlorine) -> Cc1cc(C)c(C=CNCOc2nnsn2)c(Cl)c1 + Cl (hydrogen chloride)", "type": "chlorination of the aromatic ring", "delta_h_kj_per_mol": -111.9, "gibbs_energy_of_reaction_kj_per_mol": -111.4}
{"reaction": "Cc1ccc(C=CNCOc2nnsn2)c(C)c1 + Cl (hydrogen chloride) -> Cc1ccc(C(Cl)CNCOc2nnsn2)c(C)c1", "type": "addition of hydrogen chloride to the C=C bond", "delta_h_kj_per_mol": -27.4, "gibbs_energy_of_reaction_kj_per_mol": 15.5}
{"reaction": "Cc1ccc(C=NO)[nH]1 + ClCl (chlorine) -> Cc1cc(Cl)c(C=NO)[nH]1 + Cl (hydrogen chloride)", "type": "chlorination of the aromatic ring", "delta_h_kj_per_mol": -116.0, "gibbs_energy_of_reaction_kj_per_mol": -114.8}
{"reaction": "Cc1ccc(C=NO)[nH]1 + O[N+](=O)[O-] (nitric acid) -> Cc1[nH]c(C=NO)cc1[N+](=O)[O-] + O (water)", "type": "nitration of the aromatic ring with nitric acid", "delta_h_kj_per_mol": -130.7, "gibbs_energy_of_reaction_kj_per_mol": -124.1}
{"reaction": "Cc1ccc(C=NO)[nH]1 + [H][H] (hydrogen) -> Cc1ccc(CNO)[nH]1", "type": "hydrogenation of the C=N bond", "delta_h_kj_per_mol": -38.9, "gibbs_energy_of_reaction_kj_per_mol": -4.4}
{"reaction": "Cc1ccc(C=NO)[nH]1 + O[N+](=O)[O-] (nitric acid) -> Cc1cc([N+](=O)[O-])c(C=NO)[nH]1 + O (water)", "type": "nitration of the aromatic ring with nitric acid", "delta_h_kj_per_mol": -124.2, "gibbs_energy_of_reaction_kj_per_mol": -118.3}
{"reaction": "Cc1ccc(C=NO)[nH]1 + C (methane) -> C=NO + Cc1ccc(C)[nH]1", "type": "exchange of groups with methane", "delta_h_kj_per_mol": 53.2, "gibbs_energy_of_reaction_kj_per_mol": 44.1}
{"reaction": "Cc1ccc(C=NO)[nH]1 + ClCl (chlorine) -> ON=Cc1ccc(CCl)[nH]1 + Cl (hydrogen chloride)", "type": "chlorination of a saturated carbon", "delta_h_kj_per_mol": -112.2, "gibbs_energy_of_reaction_kj_per_mol": -109.2}
{"reaction": "Cc1ccc(C=NO)c(S)c1 + [H][H] (hydrogen) -> Cc1ccc(CNO)c(S)c1", "type": "hydrogenation of the C=N bond", "delta_h_kj_per_mol": -55.6, "gibbs_energy_of_reaction_kj_per_mol": -19.4}
{"reaction": "Cc1ccc(C=NO)c(S)c1 + ClCl (chlorine) -> Cc1cc(S)c(C=NO)cc1Cl + Cl (hydrogen chloride)", "type": "chlorination of the aromatic ring", "delta_h_kj_per_mol": -123.6, "gibbs_energy_of_reaction_kj_per_mol": -119.2}
{"reaction": "Cc1ccc(C=NO)c(S)c1 + ClCl (chlorine) -> Cc1ccc(C=NO)c(S)c1Cl + Cl (hydrogen chloride)", "type": "chlorination of the aromatic ring", "delta_h_kj_per_mol": -121.3, "gibbs_energy_of_reaction_kj_per_mol": -115.1}
{"reaction": "Cc1ccc(C=NO)c(S)c1 + ClCl (chlorine) -> ON=Cc1ccc(CCl)cc1S + Cl (hydrogen chloride)", "type": "chlorination of a saturated carbon", "delta_h_kj_per_mol": -111.2, "gibbs_energy_of_reaction_kj_per_mol": -106.5}
{"reaction": "Cc1ccc(C=NO)c(S)c1 + C (methane) -> C=NO + Cc1ccc(C)c(S)c1", "type": "exchange of groups with methane", "delta_h_kj_per_mol": 34.0, "gibbs_energy_of_reaction_kj_per_mol": 24.3}
{"reaction": "Cc1ccc(C=NO)c(S)c1 + O[N+](=O)[O-] (nitric acid) -> Cc1cc(S)c(C=NO)cc1[N+](=O)[O-] + O (water)", "type": "nitration of the aromatic ring with nitric acid", "delta_h_kj_per_mol": -119.0, "gibbs_energy_of_reaction_kj_per_mol": -109.3}
{"reaction": "Cc1ccc(C=NO)c(S)c1 + O[N+](=O)[O-] (nitric acid) -> Cc1cc(S)c(C=NO)c([N+](=O)[O-])c1 + O (water)", "type": "nitration of the aromatic ring with nitric acid", "delta_h_kj_per_mol": -102.0, "gibbs_energy_of_reaction_kj_per_mol": -95.7}
{"reaction": "Cc1ccc(C=NO)cc1Cc1ccns1 + O[N+](=O)[O-] (nitric acid) -> Cc1ccc(C=NO)cc1Cc1sncc1[N+](=O)[O-] + O (water)", "type": "nitration of the aromatic ring with nitric acid", "delta_h_kj_per_mol": -115.5, "gibbs_energy_of_reaction_kj_per_mol": -107.9}
{"reaction": "Cc1ccc(C=NO)cc1Cc1ccns1 + C (methane) -> C=NO + Cc1ccc(C)c(Cc2ccns2)c1", "type": "exchange of groups with methane", "delta_h_kj_per_mol": 36.6, "gibbs_energy_of_reaction_kj_per_mol": 25.8}
{"reaction": "Cc1ccc(C=NO)cc1Cc1ccns1 + O[N+](=O)[O-] (nitric acid) -> Cc1ccc(C=NO)cc1Cc1cc([N+](=O)[O-])ns1 + O (water)", "type": "nitration of the aromatic ring with nitric acid", "delta_h_kj_per_mol": -111.5, "gibbs_energy_of_reaction_kj_per_mol": -104.0}
{"reaction": "Cc1ccc(C=NO)cc1Cc1ccns1 + C (methane) -> Cc1ccc(C=NO)cc1C + Cc1ccns1", "type": "exchange of groups with methane", "delta_h_kj_per_mol": 11.1, "gibbs_energy_of_reaction_kj_per_mol": -3.6}
{"reaction": "Cc1ccc(C=NO)cc1Cc1ccns1 + ClCl (chlorine) -> Cc1ccc(C=NO)cc1C(Cl)c1ccns1 + Cl (hydrogen chloride)", "type": "chlorination of a saturated carbon", "delta_h_kj_per_mol": -109.9, "gibbs_energy_of_reaction_kj_per_mol": -106.0}
{"reaction": "Cc1ccc(C=NO)cc1Cc1ccns1 + ClCl (chlorine) -> Cc1ccc(C=NO)c(Cl)c1Cc1ccns1 + Cl (hydrogen chloride)", "type": "chlorination of the aromatic ring", "delta_h_kj_per_mol": -104.9, "gibbs_energy_of_reaction_kj_per_mol": -99.5}
{"reaction": "Cc1ccc(C=NO)cc1Cc1ccns1 + ClCl (chlorine) -> ON=Cc1ccc(CCl)c(Cc2ccns2)c1 + Cl (hydrogen chloride)", "type": "chlorination of a saturated carbon", "delta_h_kj_per_mol": -113.6, "gibbs_energy_of_reaction_kj_per_mol": -109.7}
{"reaction": "Cc1ccc(C=NO)cc1Cc1ccns1 + ClCl (chlorine) -> Cc1ccc(C=NO)cc1Cc1sncc1Cl + Cl (hydrogen chloride)", "type": "chlorination of the aromatic ring", "delta_h_kj_per_mol": -116.6, "gibbs_energy_of_reaction_kj_per_mol": -113.4}
{"reaction": "Cc1ccc(CO)c(C(F)F)c1CO + ClCl (chlorine) -> Cc1c(Cl)cc(CO)c(C(F)F)c1CO + Cl (hydrogen chloride)", "type": "chlorination of the aromatic ring", "delta_h_kj_per_mol": -119.7, "gibbs_energy_of_reaction_kj_per_mol": -118.0}
{"reaction": "Cc1ccc(CO)c(C(F)F)c1CO + ClCl (chlorine) -> Cc1ccc(CO)c(C(F)(F)Cl)c1CO + Cl (hydrogen chloride)", "type": "chlorination of a saturated carbon", "delta_h_kj_per_mol": -106.8, "gibbs_energy_of_reaction_kj_per_mol": -101.9}
{"reaction": "Cc1ccc(CO)c(C(F)F)c1CO -> Cc1ccc(CO)c(C(F)F)c1C=O + [H][H] (hydrogen)", "type": "loss of hydrogen from the alcohol", "delta_h_kj_per_mol": 77.4, "gibbs_energy_of_reaction_kj_per_mol": 40.4}
{"reaction": "Cc1ccc(CO)c(C(F)F)c1CO + C (methane) -> Cc1ccc(CO)c(C)c1CO + FCF", "type": "exchange of groups with methane", "delta_h_kj_per_mol": 30.7, "gibbs_energy_of_reaction_kj_per_mol": 19.1}
{"reaction": "Cc1ccc(CO)c(C(F)F)c1CO + O[N+](=O)[O-] (nitric acid) -> Cc1cc([N+](=O)[O-])c(CO)c(C(F)F)c1CO + O (water)", "type": "nitration of the aromatic ring with nitric acid", "delta_h_kj_per_mol": -115.1, "gibbs_energy_of_reaction_kj_per_mol": -107.3}
{"reaction": "Cc1ccc(CO)c(C(F)F)c1CO + C (methane) -> CO (methanol) + Cc1ccc(C)c(C(F)F)c1CO", "type": "exchange of groups with methane", "delta_h_kj_per_mol": 22.4, "gibbs_energy_of_reaction_kj_per_mol": 13.2}
{"reaction": "Cc1ccc(CO)c(C(F)F)c1CO + ClCl (chlorine) -> Cc1ccc(CO)c(C(F)F)c1C(O)Cl + Cl (hydrogen chloride)", "type": "chlorination of a saturated carbon", "delta_h_kj_per_mol": -126.7, "gibbs_energy_of_reaction_kj_per_mol": -122.7}
{"reaction": "Cc1ccc(CO)c(C(F)F)c1CO + O[N+](=O)[O-] (nitric acid) -> Cc1c([N+](=O)[O-])cc(CO)c(C(F)F)c1CO + O (water)", "type": "nitration of the aromatic ring with nitric acid", "delta_h_kj_per_mol": -109.4, "gibbs_energy_of_reaction_kj_per_mol": -102.9}
{"reaction": "Cc1ccc(COC(OC(=O)C(O)c2ncon2)S(N)(=O)=O)cc1 + ClCl (chlorine) -> Cc1ccc(C(Cl)OC(OC(=O)C(O)c2ncon2)S(N)(=O)=O)cc1 + Cl (hydrogen chloride)", "type": "chlorination of a saturated carbon", "delta_h_kj_per_mol": -118.7, "gibbs_energy_of_reaction_kj_per_mol": -113.7}
{"reaction": "Cc1ccc(COC(OC(=O)C(O)c2ncon2)S(N)(=O)=O)cc1 + ClCl (chlorine) -> NS(=O)(=O)C(OCc1ccc(CCl)cc1)OC(=O)C(O)c1ncon1 + Cl (hydrogen chloride)", "type": "chlorination of a saturated carbon", "delta_h_kj_per_mol": -118.8, "gibbs_energy_of_reaction_kj_per_mol": -111.4}
{"reaction": "Cc1ccc(COC(OC(=O)C(O)c2ncon2)S(N)(=O)=O)cc1 + ClCl (chlorine) -> Cc1ccc(COC(OC(=O)C(O)c2ncon2)S(N)(=O)=O)cc1Cl + Cl (hydrogen chloride)", "type": "chlorination of the aromatic ring", "delta_h_kj_per_mol": -129.6, "gibbs_energy_of_reaction_kj_per_mol": -124.4}
{"reaction": "Cc1ccc(COC(OC(=O)C(O)c2ncon2)S(N)(=O)=O)cc1 + O[N+](=O)[O-] (nitric acid) -> Cc1ccc(COC(OC(=O)C(O)c2noc([N+](=O)[O-])n2)S(N)(=O)=O)cc1 + O (water)", "type": "nitration of the aromatic ring with nitric acid", "delta_h_kj_per_mol": -70.3, "gibbs_energy_of_reaction_kj_per_mol": -60.2}
{"reaction": "Cc1ccc(COC(OC(=O)C(O)c2ncon2)S(N)(=O)=O)cc1 + ClCl (chlorine) -> Cc1ccc(COC(OC(=O)C(O)c2ncon2)S(N)(=O)=O)c(Cl)c1 + Cl (hydrogen chloride)", "type": "chlorination of the aromatic ring", "delta_h_kj_per_mol": -122.6, "gibbs_energy_of_reaction_kj_per_mol": -115.8}
{"reaction": "Cc1ccc(COC(OC(=O)C(O)c2ncon2)S(N)(=O)=O)cc1 + O (water) -> Cc1ccc(COC(O)S(N)(=O)=O)cc1 + O=C(O)C(O)c1ncon1", "type": "hydrolysis of the C(=O)-O bond", "delta_h_kj_per_mol": 1.3, "gibbs_energy_of_reaction_kj_per_mol": -12.0}
{"reaction": "Cc1ccc(COC(OC(=O)C(O)c2ncon2)S(N)(=O)=O)cc1 + O[N+](=O)[O-] (nitric acid) -> Cc1ccc(COC(OC(=O)C(O)c2ncon2)S(N)(=O)=O)cc1[N+](=O)[O-] + O (water)", "type": "nitration of the aromatic ring with nitric acid", "delta_h_kj_per_mol": -119.1, "gibbs_energy_of_reaction_kj_per_mol": -105.8}
{"reaction": "Cc1ccc(COc2ccccc2CN)nc1Oc1ccccc1 + ClCl (chlorine) -> NCc1ccccc1OCc1ccc(CCl)c(Oc2ccccc2)n1 + Cl (hydrogen chloride)", "type": "chlorination of a saturated carbon", "delta_h_kj_per_mol": -101.2, "gibbs_energy_of_reaction_kj_per_mol": -100.7}
{"reaction": "Cc1ccc(COc2ccccc2CN)nc1Oc1ccccc1 + O[N+](=O)[O-] (nitric acid) -> Cc1ccc(COc2ccccc2CN)nc1Oc1ccc([N+](=O)[O-])cc1 + O (water)", "type": "nitration of the aromatic ring with nitric acid", "delta_h_kj_per_mol": -120.5, "gibbs_energy_of_reaction_kj_per_mol": -115.4}
{"reaction": "Cc1ccc(COc2ccccc2CN)nc1Oc1ccccc1 + O[N+](=O)[O-] (nitric acid) -> Cc1cc([N+](=O)[O-])c(COc2ccccc2CN)nc1Oc1ccccc1 + O (water)", "type": "nitration of the aromatic ring with nitric acid", "delta_h_kj_per_mol": -103.5, "gibbs_energy_of_reaction_kj_per_mol": -98.6}
{"reaction": "Cc1ccc(COc2ccccc2CN)nc1Oc1ccccc1 + ClCl (chlorine) -> Cc1ccc(COc2c(Cl)cccc2CN)nc1Oc1ccccc1 + Cl (hydrogen chloride)", "type": "chlorination of the aromatic ring", "delta_h_kj_per_mol": -109.7, "gibbs_energy_of_reaction_kj_per_mol": -106.0}
{"reaction": "Cc1ccc(COc2ccccc2CN)nc1Oc1ccccc1 + ClCl (chlorine) -> Cc1ccc(C(Cl)Oc2ccccc2CN)nc1Oc1ccccc1 + Cl (hydrogen chloride)", "type": "chlorination of a saturated carbon", "delta_h_kj_per_mol": -118.9, "gibbs_energy_of_reaction_kj_per_mol": -119.9}
{"reaction": "Cc1ccc(COc2ccccc2CN)nc1Oc1ccccc1 + ClCl (chlorine) -> Cc1ccc(COc2ccccc2CN)nc1Oc1ccc(Cl)cc1 + Cl (hydrogen chloride)", "type": "chlorination of the aromatic ring", "delta_h_kj_per_mol": -116.2, "gibbs_energy_of_reaction_kj_per_mol": -113.4}
{"reaction": "Cc1ccc(CS(C)(=O)=O)c(NN)c1N(C)C + ClCl (chlorine) -> Cc1ccc(C(Cl)S(C)(=O)=O)c(NN)c1N(C)C + Cl (hydrogen chloride)", "type": "chlorination of a saturated carbon", "delta_h_kj_per_mol": -101.4, "gibbs_energy_of_reaction_kj_per_mol": -98.5}
{"reaction": "Cc1ccc(CS(C)(=O)=O)c(NN)c1N(C)C + O[N+](=O)[O-] (nitric acid) -> Cc1c([N+](=O)[O-])cc(CS(C)(=O)=O)c(NN)c1N(C)C + O (water)", "type": "nitration of the aromatic ring with nitric acid", "delta_h_kj_per_mol": -116.2, "gibbs_energy_of_reaction_kj_per_mol": -109.8}
{"reaction": "Cc1ccc(CS(C)(=O)=O)c(NN)c1N(C)C + ClCl (chlorine) -> Cc1ccc(CS(=O)(=O)CCl)c(NN)c1N(C)C + Cl (hydrogen chloride)", "type": "chlorination of a saturated carbon", "delta_h_kj_per_mol": -102.7, "gibbs_energy_of_reaction_kj_per_mol": -97.3}
{"reaction": "Cc1ccc(CS(C)(=O)=O)c(NN)c1N(C)C + C (methane) -> CS(C)(=O)=O (dimethyl sulfone) + Cc1ccc(C)c(N(C)C)c1NN", "type": "exchange of groups with methane", "delta_h_kj_per_mol": 18.8, "gibbs_energy_of_reaction_kj_per_mol": 8.9}
{"reaction": "Cc1ccc(CS(C)(=O)=O)c(NN)c1N(C)C + O[N+](=O)[O-] (nitric acid) -> Cc1cc([N+](=O)[O-])c(CS(C)(=O)=O)c(NN)c1N(C)C + O (water)", "type": "nitration of the aromatic ring with nitric acid", "delta_h_kj_per_mol": -115.6, "gibbs_energy_of_reaction_kj_per_mol": -106.4}
{"reaction": "Cc1ccc(CS(C)(=O)=O)c(NN)c1N(C)C + ClCl (chlorine) -> Cc1c(Cl)cc(CS(C)(=O)=O)c(NN)c1N(C)C + Cl (hydrogen chloride)", "type": "chlorination of the aromatic ring", "delta_h_kj_per_mol": -122.0, "gibbs_energy_of_reaction_kj_per_mol": -121.5}
{"reaction": "Cc1ccc(CS(C)(=O)=O)c(NN)c1N(C)C + ClCl (chlorine) -> Cc1cc(Cl)c(CS(C)(=O)=O)c(NN)c1N(C)C + Cl (hydrogen chloride)", "type": "chlorination of the aromatic ring", "delta_h_kj_per_mol": -120.5, "gibbs_energy_of_reaction_kj_per_mol": -115.8}
{"reaction": "Cc1ccc(CSC2Cc3cccnc32)c(C)c1CN + C (methane) -> CN (methylamine) + Cc1ccc(CSC2Cc3cccnc32)c(C)c1C", "type": "exchange of groups with methane", "delta_h_kj_per_mol": 14.0, "gibbs_energy_of_reaction_kj_per_mol": 5.3}
{"reaction": "Cc1ccc(CSC2Cc3cccnc32)c(C)c1CN + OO (hydrogen peroxide) -> Cc1ccc(CS(=O)C2Cc3cccnc32)c(C)c1CN + O (water)", "type": "oxidation of the sulfur atom with hydrogen peroxide", "delta_h_kj_per_mol": -214.1, "gibbs_energy_of_reaction_kj_per_mol": -207.2}
{"reaction": "Cc1ccc(CSC2Cc3cccnc32)c(C)c1CN + ClCl (chlorine) -> Cc1ccc(C(Cl)SC2Cc3cccnc32)c(C)c1CN + Cl (hydrogen chloride)", "type": "chlorination of a saturated carbon", "delta_h_kj_per_mol": -114.1, "gibbs_energy_of_reaction_kj_per_mol": -108.7}
{"reaction": "Cc1ccc(CSC2Cc3cccnc32)c(C)c1CN + C (methane) -> CSC1Cc2cccnc21 + Cc1ccc(C)c(CN)c1C", "type": "exchange of groups with methane", "delta_h_kj_per_mol": 21.6, "gibbs_energy_of_reaction_kj_per_mol": 6.9}
{"reaction": "Cc1ccc(CSC2Cc3cccnc32)c(C)c1CN + O[N+](=O)[O-] (nitric acid) -> Cc1ccc(CSC2Cc3c([N+](=O)[O-])ccnc32)c(C)c1CN + O (water)", "type": "nitration of the aromatic ring with nitric acid", "delta_h_kj_per_mol": -125.9, "gibbs_energy_of_reaction_kj_per_mol": -114.1}
{"reaction": "Cc1ccc(CSC2Cc3cccnc32)c(C)c1CN + ClCl (chlorine) -> Cc1ccc(CSC2Cc3c(Cl)ccnc32)c(C)c1CN + Cl (hydrogen chloride)", "type": "chlorination of the aromatic ring", "delta_h_kj_per_mol": -125.6, "gibbs_energy_of_reaction_kj_per_mol": -121.0}
{"reaction": "Cc1ccc(CSC2Cc3cccnc32)c(C)c1CN + ClCl (chlorine) -> Cc1ccc(CSC2Cc3ccc(Cl)nc32)c(C)c1CN + Cl (hydrogen chloride)", "type": "chlorination of the aromatic ring", "delta_h_kj_per_mol": -127.4, "gibbs_energy_of_reaction_kj_per_mol": -123.2}
{"reaction": "Cc1ccc(CSC2Cc3cccnc32)c(C)c1CN + ClCl (chlorine) -> Cc1ccc(CSC2Cc3cccnc32)c(C)c1C(N)Cl + Cl (hydrogen chloride)", "type": "chlorination of a saturated carbon", "delta_h_kj_per_mol": -133.8, "gibbs_energy_of_reaction_kj_per_mol": -126.0}
{"reaction": "Cc1ccc(CSc2cccc3ccccc23)[nH]1 + O[N+](=O)[O-] (nitric acid) -> Cc1cc([N+](=O)[O-])c(CSc2cccc3ccccc23)[nH]1 + O (water)", "type": "nitration of the aromatic ring with nitric acid", "delta_h_kj_per_mol": -138.4, "gibbs_energy_of_reaction_kj_per_mol": -130.5}
{"reaction": "Cc1ccc(CSc2cccc3ccccc23)[nH]1 + ClCl (chlorine) -> Cc1ccc(CSc2cccc3cccc(Cl)c23)[nH]1 + Cl (hydrogen chloride)", "type": "chlorination of the aromatic ring", "delta_h_kj_per_mol": -91.7, "gibbs_energy_of_reaction_kj_per_mol": -88.3}
{"reaction": "Cc1ccc(CSc2cccc3ccccc23)[nH]1 + ClCl (chlorine) -> ClCc1ccc(CSc2cccc3ccccc23)[nH]1 + Cl (hydrogen chloride)", "type": "chlorination of a saturated carbon", "delta_h_kj_per_mol": -117.7, "gibbs_energy_of_reaction_kj_per_mol": -113.4}
{"reaction": "Cc1ccc(CSc2cccc3ccccc23)[nH]1 + ClCl (chlorine) -> Cc1ccc(C(Cl)Sc2cccc3ccccc23)[nH]1 + Cl (hydrogen chloride)", "type": "chlorination of a saturated carbon", "delta_h_kj_per_mol": -116.1, "gibbs_energy_of_reaction_kj_per_mol": -113.1}
{"reaction": "Cc1ccc(CSc2cccc3ccccc23)[nH]1 + O[N+](=O)[O-] (nitric acid) -> Cc1ccc(CSc2cccc3ccc([N+](=O)[O-])cc23)[nH]1 + O (water)", "type": "nitration of the aromatic ring with nitric acid", "delta_h_kj_per_mol": -131.3, "gibbs_energy_of_reaction_kj_per_mol": -124.0}
{"reaction": "Cc1ccc(CSc2cccc3ccccc23)[nH]1 + ClCl (chlorine) -> Cc1cc(Cl)c(CSc2cccc3ccccc23)[nH]1 + Cl (hydrogen chloride)", "type": "chlorination of the aromatic ring", "delta_h_kj_per_mol": -121.0, "gibbs_energy_of_reaction_kj_per_mol": -118.3}
{"reaction": "Cc1ccc(CSc2cccc3ccccc23)[nH]1 + C (methane) -> CSc1cccc2ccccc12 (1-methylthionaphthalene) + Cc1ccc(C)[nH]1", "type": "exchange of groups with methane", "delta_h_kj_per_mol": 26.2, "gibbs_energy_of_reaction_kj_per_mol": 11.6}
{"reaction": "Cc1ccc(CSc2cccc3ccccc23)[nH]1 + OO (hydrogen peroxide) -> Cc1ccc(CS(=O)c2cccc3ccccc23)[nH]1 + O (water)", "type": "oxidation of the sulfur atom with hydrogen peroxide", "delta_h_kj_per_mol": -222.5, "gibbs_energy_of_reaction_kj_per_mol": -215.5}